**Computed geometry (gas phase, Å, at the energy minimum)**

32
C8H20O3Si
H -1.7742 1.9530 -2.2530
O -1.2536 0.0515 -2.3561
H -0.6571 -0.4137 -2.9495
C -1.4557 2.1816 -0.3688
C 3.3632 -0.3456 0.3914
O -1.9982 2.6222 -1.5979
H 0.2676 1.4830 2.1516
H 3.9474 -0.4341 1.3085
C -1.6590 0.6909 -0.1327
Si 1.5405 -0.1778 0.7717
H -2.8642 -1.6970 -1.6358
H -1.9716 2.7380 0.4129
H -0.0995 -1.5993 1.9755
H 3.7364 0.5202 -0.1581
H -0.3941 2.4376 -0.2994
H 1.1595 -0.7298 -1.5671
C -2.3344 -2.0496 -0.7513
H -2.7126 0.4678 -0.3018
H -2.2723 -3.1334 -0.7765
C 0.9507 -1.6851 1.6968
C -0.8128 -0.2125 -1.0238
H 1.6152 2.2503 1.3127
H 1.9113 1.2562 2.7352
H 1.0521 -2.5813 1.0853
O -0.9960 -1.5795 -0.7306
H 1.5362 -1.8204 2.6083
H -2.8796 -1.7486 0.1443
H 0.9367 0.9903 -1.3119
C 1.3013 1.3447 1.8340
C 0.6879 0.0067 -0.9065
H -1.4281 0.4465 0.9057
H 3.5570 -1.2331 -0.2131

Structure: CO[C@@](O)(CCO)C[Si](C)(C)C

22
C5H12O4S
H -1.0484 2.3066 -1.2632
H 1.5670 0.5891 -0.5785
H 0.1952 1.7479 1.1896
C 1.3928 0.1131 1.9181
H -1.8594 2.2900 0.3262
O 2.4565 0.0265 0.9786
O 1.1847 -2.1790 0.0924
H -1.6531 -1.6586 -1.9667
C 0.1067 0.6656 1.2961
C -0.6332 -1.9815 -1.7813
H 0.0812 -1.4080 -2.3662
C -0.2130 0.1272 -0.0966
H 1.2105 -0.8700 2.3514
H -0.7370 0.4566 1.9553
H 2.3592 -0.8599 0.5873
O 0.7065 0.5636 -1.0336
C -1.7967 1.8089 -0.6499
H -2.7656 1.8615 -1.1352
O -1.5008 0.4204 -0.5235
H 1.7139 0.7797 2.7163
S -0.2455 -1.7524 -0.0526
H -0.5217 -3.0473 -1.9640

Structure: CO[C@@](O)(CCO)[S@@](C)=O

30
C11H13F3O3
H -1.0981 2.7221 0.6132
C 0.0937 -1.3754 -0.3858
F 3.3035 -3.6649 -1.6257
C 3.6241 -2.6318 -0.8386
C -1.7206 0.8722 -2.0046
O -1.9679 0.5729 -0.6385
F 4.0821 -3.1505 0.3117
H -3.4516 1.0718 1.2594
H 0.9933 -3.2594 -0.8834
H -1.6010 -0.5088 1.7112
C -0.8842 0.8605 0.2246
O -2.3892 2.7115 1.9684
C 0.3076 -0.0293 -0.0909
C 2.6842 -0.3777 -0.3140
C 1.1633 -2.2200 -0.6443
H 3.6927 0.0093 -0.2966
O -0.4699 2.1907 0.1041
C -1.4037 0.5605 1.6335
C -2.6730 1.3061 1.9845
H -1.4714 1.9236 -2.1335
H -0.6138 0.8081 2.3433
C 2.4601 -1.7166 -0.6077
H 1.7693 1.5083 0.1614
H -3.0075 1.0096 2.9803
H -0.9096 0.2607 -2.4048
H -0.9184 -1.7536 -0.4324
H -2.6392 0.6424 -2.5355
H -3.2165 3.1929 2.0084
C 1.6077 0.4640 -0.0563
F 4.6541 -1.9991 -1.4115

Structure: CO[C@@](O)(CCO)c1ccc(C(F)(F)F)cc1

29
C10H15NO3
C -0.8634 -1.2368 -2.3063
C -0.1705 -1.7586 0.3270
H -1.4459 3.3642 2.1131
H -0.3708 0.7976 -1.8654
H -1.1326 -1.0274 -3.3338
C -0.0895 -0.4547 -0.1494
O 1.1850 1.5929 0.0452
C 2.4185 1.0221 -0.3611
H -1.4128 1.8309 0.2307
C -0.9416 -2.5466 -1.8263
C -0.5350 2.7989 1.9052
H -0.6487 -3.8034 -0.1125
H 0.1425 3.4148 1.3148
C 0.3323 0.6981 0.7410
O 0.9698 0.1627 1.8675
H 0.1075 -1.9628 1.3499
H 0.4712 3.2020 3.5416
H 2.9746 0.6456 0.4961
C -0.4435 -0.2094 -1.4756
C -0.8825 1.5417 1.1382
C -0.5915 -2.7938 -0.4997
H -1.2764 -3.4188 -3.6270
H 2.2641 0.2075 -1.0711
N -1.4203 -3.5751 -2.6433
H -1.1068 -4.4923 -2.3728
O 0.0901 2.4209 3.1394
H 2.9783 1.8192 -0.8416
H -1.5485 0.9114 1.7282
H 0.9463 0.8492 2.5478

Structure: CO[C@@](O)(CCO)c1ccc(N)cc1

26
C9H13NO3
N -0.4753 3.7106 0.6459
C 0.8269 1.8197 -0.0662
H 1.6465 -3.0240 1.5871
O -1.3634 -1.0921 -0.2026
C 0.7325 -1.1619 1.0102
H 1.4671 -2.8071 -0.1571
H 0.7047 -0.5951 -3.2971
H 1.7695 1.4438 -0.4390
C 0.6651 3.1711 0.2031
H 0.2032 -0.9888 1.9495
O -0.2217 -3.4109 0.7653
O 0.6655 -0.7636 -1.2914
C -0.2498 0.9593 0.1295
H -0.5561 -3.4915 1.6609
H 1.6921 -0.6471 1.0715
H -2.3035 0.8779 0.7461
C -1.4994 2.8752 0.8276
H -1.2548 -2.0441 -0.0652
H -0.9288 -0.7950 -2.6205
H 1.4882 3.8580 0.0541
C -0.0853 -0.5292 -0.1182
C 0.9885 -2.6446 0.8039
C 0.0395 -0.3167 -2.4857
C -1.4402 1.5054 0.5884
H -0.0924 0.7668 -2.4819
H -2.4187 3.3237 1.1819

Structure: CO[C@@](O)(CCO)c1ccncc1